## Calculated bond dissociation enthalpies (gas phase, 298.15 K, machine-learned potential, ±2 kJ/mol)

### CC(=O)OCNS(=O)(=O)COC(C)=O

bond: radicals formed | bond dissociation enthalpy (kJ/mol)
C-C: methyl radical, [CH3] + CC(=O)OCS(=O)(=O)NCO[C]=O | 406.1
C-O: acetyl radical, C[C]=O + CC(=O)OCS(=O)(=O)NC[O] | 423.8
C-O: CC([O])=O + [CH2]NS(=O)(=O)COC(C)=O | 374.1
C-N: [CH2]OC(C)=O + CC(=O)OCS([NH])(=O)=O | 402.8
N-S: CC(=O)OC[NH] + CC(=O)OC[S](=O)=O | 330.0
C-S: CC(=O)OCN[S](=O)=O + [CH2]OC(C)=O | 301.3
C-O: [CH2]S(=O)(=O)NCOC(C)=O + CC([O])=O | 369.8
C-O: CC(=O)OCNS(=O)(=O)C[O] + acetyl radical, C[C]=O | 420.0
C-C: CC(=O)OCNS(=O)(=O)CO[C]=O + methyl radical, [CH3] | 409.2
C-H: [CH2]C(=O)OCNS(=O)(=O)COC(C)=O + hydrogen atom, [H] | 413.9
C-H: CC(=O)O[CH]NS(=O)(=O)COC(C)=O + hydrogen atom, [H] | 415.1
N-H: CC(=O)OC[N]S(=O)(=O)COC(C)=O + hydrogen atom, [H] | 459.6
C-H: CC(=O)O[CH]S(=O)(=O)NCOC(C)=O + hydrogen atom, [H] | 414.3
C-H: [CH2]C(=O)OCS(=O)(=O)NCOC(C)=O + hydrogen atom, [H] | 415.0

### CC(=O)OCNS(=O)(=O)CS(C)(=O)=O

C-C: methyl radical, [CH3] + CS(=O)(=O)CS(=O)(=O)NCO[C]=O | 408.9
C-O: acetyl radical, C[C]=O + CS(=O)(=O)CS(=O)(=O)NC[O] | 426.5
C-O: CC([O])=O + [CH2]NS(=O)(=O)CS(C)(=O)=O | 376.6
C-N: [CH2]OC(C)=O + CS(=O)(=O)CS([NH])(=O)=O | 410.5
N-S: CC(=O)OC[NH] + CS(=O)(=O)C[S](=O)=O | 349.9
C-S: CC(=O)OCN[S](=O)=O + [CH2]S(C)(=O)=O | 323.5
C-S: [CH2]S(=O)(=O)NCOC(C)=O + C[S](=O)=O | 307.6
C-S: CC(=O)OCNS(=O)(=O)C[S](=O)=O + methyl radical, [CH3] | 318.3
C-H: [CH2]C(=O)OCNS(=O)(=O)CS(C)(=O)=O + hydrogen atom, [H] | 415.4
C-H: CC(=O)O[CH]NS(=O)(=O)CS(C)(=O)=O + hydrogen atom, [H] | 422.5
N-H: CC(=O)OC[N]S(=O)(=O)CS(C)(=O)=O + hydrogen atom, [H] | 470.7
C-H: CC(=O)OCNS(=O)(=O)[CH]S(C)(=O)=O + hydrogen atom, [H] | 431.8
C-H: [CH2]S(=O)(=O)CS(=O)(=O)NCOC(C)=O + hydrogen atom, [H] | 439.2

### CC(=O)OCNS(C)(=O)=O

C-C: methyl radical, [CH3] + CS(=O)(=O)NCO[C]=O | 401.7
C-O: acetyl radical, C[C]=O + CS(=O)(=O)NC[O] | 417.4
C-O: CC([O])=O + [CH2]NS(C)(=O)=O | 366.7
C-N: [CH2]OC(C)=O + CS([NH])(=O)=O | 381.5
N-S: CC(=O)OC[NH] + C[S](=O)=O | 321.0
C-S: CC(=O)OCN[S](=O)=O + methyl radical, [CH3] | 311.2
C-H: [CH2]C(=O)OCNS(C)(=O)=O + hydrogen atom, [H] | 413.0
C-H: CC(=O)O[CH]NS(C)(=O)=O + hydrogen atom, [H] | 415.2
N-H: CC(=O)OC[N]S(C)(=O)=O + hydrogen atom, [H] | 436.3
C-H: [CH2]S(=O)(=O)NCOC(C)=O + hydrogen atom, [H] | 430.7

### CC(=O)OCS(=O)(=O)NCBr

C-C: methyl radical, [CH3] + O=[C]OCS(=O)(=O)NCBr | 405.1
C-O: acetyl radical, C[C]=O + [O]CS(=O)(=O)NCBr | 414.0
C-O: CC([O])=O + [CH2]S(=O)(=O)NCBr | 360.1
C-S: [CH2]OC(C)=O + O=[S](=O)NCBr | 293.8
N-S: CC(=O)OC[S](=O)=O + [NH]CBr | 311.0
C-N: CC(=O)OCS([NH])(=O)=O + [CH2]Br | 379.3
C-Br: [CH2]NS(=O)(=O)COC(C)=O + bromine atom, [Br] | 274.1
C-H: [CH2]C(=O)OCS(=O)(=O)NCBr + hydrogen atom, [H] | 413.8
C-H: CC(=O)O[CH]S(=O)(=O)NCBr + hydrogen atom, [H] | 408.1
N-H: CC(=O)OCS(=O)(=O)[N]CBr + hydrogen atom, [H] | 443.9
C-H: CC(=O)OCS(=O)(=O)N[CH]Br + hydrogen atom, [H] | 407.3

### CC(=O)OCS(=O)(=O)NCC(=O)O

C-C: methyl radical, [CH3] + O=[C]OCS(=O)(=O)NCC(=O)O | 403.1
C-O: acetyl radical, C[C]=O + [O]CS(=O)(=O)NCC(=O)O | 414.3
C-O: CC([O])=O + [CH2]S(=O)(=O)NCC(=O)O | 359.1
C-S: [CH2]OC(C)=O + O=C(O)CN[S](=O)=O | 289.1
N-S: CC(=O)OC[S](=O)=O + [NH]CC(=O)O | 306.4
C-N: CC(=O)OCS([NH])(=O)=O + [CH2]C(=O)O | 356.4
C-C: [CH2]NS(=O)(=O)COC(C)=O + O=[C]O | 358.2
C-O: CC(=O)OCS(=O)(=O)NC[C]=O + hydroxyl radical, [OH] | 456.5
C-H: [CH2]C(=O)OCS(=O)(=O)NCC(=O)O + hydrogen atom, [H] | 403.5
C-H: CC(=O)O[CH]S(=O)(=O)NCC(=O)O + hydrogen atom, [H] | 409.1
N-H: CC(=O)OCS(=O)(=O)[N]CC(=O)O + hydrogen atom, [H] | 439.2
C-H: CC(=O)OCS(=O)(=O)N[CH]C(=O)O + hydrogen atom, [H] | 351.6
O-H: CC(=O)OCS(=O)(=O)NCC([O])=O + hydrogen atom, [H] | 459.8

### CC(=O)OCS(=O)(=O)NCC(F)(F)F

C-C: methyl radical, [CH3] + O=[C]OCS(=O)(=O)NCC(F)(F)F | 406.3
C-O: acetyl radical, C[C]=O + [O]CS(=O)(=O)NCC(F)(F)F | 418.3
C-O: CC([O])=O + [CH2]S(=O)(=O)NCC(F)(F)F | 360.6
C-S: [CH2]OC(C)=O + O=[S](=O)NCC(F)(F)F | 292.5
N-S: CC(=O)OC[S](=O)=O + [NH]CC(F)(F)F | 309.6
C-N: CC(=O)OCS([NH])(=O)=O + [CH2]C(F)(F)F | 379.0
C-C: [CH2]NS(=O)(=O)COC(C)=O + F[C](F)F | 387.6
C-F: CC(=O)OCS(=O)(=O)NC[C](F)F + fluorine atom, [F] | 533.8
C-H: [CH2]C(=O)OCS(=O)(=O)NCC(F)(F)F + hydrogen atom, [H] | 411.6
C-H: CC(=O)O[CH]S(=O)(=O)NCC(F)(F)F + hydrogen atom, [H] | 414.6
N-H: CC(=O)OCS(=O)(=O)[N]CC(F)(F)F + hydrogen atom, [H] | 431.1
C-H: CC(=O)OCS(=O)(=O)N[CH]C(F)(F)F + hydrogen atom, [H] | 398.8